## Proton affinities, computed (gas phase, 298.15 K, from a machine-learned potential, ±0.5 kcal/mol)

### Fc1nc2ccc(-c3ccccc3)cc2[nH]1

| ion formed | atom | proton affinity (kcal/mol) |
| --- | --- | --- |
| Fc1[nH]c2cc(-c3ccccc3)ccc2[nH+]1 | N | 219.7 |

### CC(=O)c1cncc(O)c1

| ion formed | atom | proton affinity (kcal/mol) |
| --- | --- | --- |
| CC(=O)c1c[nH+]cc(O)c1 | N | 219.2 |
| CC(=[OH+])c1cncc(O)c1 | O | 199.5 |
| CC(=O)c1cncc([OH2+])c1 | O | 169.1 |

### CN(C)CC(S)C(=O)NC[N+](=O)[O-]

| ion formed | atom | proton affinity (kcal/mol) |
| --- | --- | --- |
| C[NH+](C)CC(S)C(=O)NC[N+](=O)[O-] | N | 230.9 |
| CN(C)CC([SH2+])C(=O)NC[N+](=O)[O-] | S | 189.2 |

### N#CC(O)C(O)C=O

| ion formed | atom | proton affinity (kcal/mol) |
| --- | --- | --- |
| [NH+]#CC(O)C(O)C=O | N | 183.6 |
| N#CC(O)C(O)C=[OH+] | O | 181.6 |
| N#CC(O)C([OH2+])C=O | O | 178.4 |

### CSCC(C)(C)N

| ion formed | atom | proton affinity (kcal/mol) |
| --- | --- | --- |
| CSCC(C)(C)[NH3+] | N | 225.9 |

### C#Cc1ccnc(CN)c1

| ion formed | atom | proton affinity (kcal/mol) |
| --- | --- | --- |
| C#Cc1cc[nH+]c(CN)c1 | N | 233.5 |
| C#Cc1ccnc(C[NH3+])c1 | N | 227.2 |